**Electron affinities of radicals (calculated, isolated molecules, 298.15 K, from a machine-learned potential, ±2 kJ/mol)**

| radical | anion | electron affinity (kJ/mol) |
| --- | --- | --- |
| COc1ccc(C(=O)[CH]C2CCC2)cc1 | COc1ccc(C(=O)[CH-]C2CCC2)cc1 | 189 |
| [CH2]C(=O)CC(=O)N(C)CC=C | C=CCN(C)C(=O)CC([CH2-])=O | 212 |
| C=CCN(C)C(=O)[CH]C(C)=O | C=CCN(C)C(=O)[CH-]C(C)=O | 256 |